Calculated effects of one substituent (isolated molecules, 298.15 K, from a machine-learned potential, ±0.5 kcal/mol):

Bond dissociation enthalpy

substituent  molecule        product                    bond dissociation enthalpy (kcal/mol)
phenyl       COOCCCc1ccccc1  [CH2]COOC + [CH2]c1ccccc1  79.2
ethynyl      C#CCCCOOC       C#C[CH2] + [CH2]COOC       80.3
amino        COOCCCN         [CH2]COOC + [CH2]N         83.4
cyano        COOCCCC#N       [CH2]COOC + [CH2]C#N       85.3
carbamoyl    COOCCCC(N)=O    [CH2]COOC + [CH2]C(N)=O    88.8
chloro       COOCCCCl        [CH2]COOC + [CH2]Cl        90.5
H            CCCOOC          [CH3] + [CH2]COOC          90.7
fluoro       COOCCCF         [CH2]COOC + [CH2]F         93.6

Deprotonation enthalpy

substituent    molecule            product                 deprotonation enthalpy (kcal/mol)
cyano          N#CC(N)CCO          N#CC([NH-])CCO          363.6
2-oxopropyl    CC(=O)CC(N)CCO      CC(=O)CC([NH-])CCO      372.2
fluoromethyl   NC(CF)CCO           [NH-]C(CF)CCO           372.3
chloromethyl   NC(CCl)CCO          [NH-]C(CCl)CCO          372.5
4-aminophenyl  Nc1ccc(C(N)CCO)cc1  [NH-]C(CCO)c1ccc(N)cc1  374.4
benzyl         NC(CCO)Cc1ccccc1    [NH-]C(CCO)Cc1ccccc1    375.6
methyl         CC(N)CCO            CC([NH-])CCO            378.9
H              NCCCO               [NH-]CCCO               386.1

substituent      molecule              product                   deprotonation enthalpy (kcal/mol)
trifluoromethyl  NCNC(=O)C(N)C(F)(F)F  [NH-]C(C(=O)NCN)C(F)(F)F  364.4
hydroxymethyl    NCNC(=O)C(N)CO        [NH-]C(CO)C(=O)NCN        367.0
methoxycarbonyl  COC(=O)C(N)C(=O)NCN   COC(=O)C([NH-])C(=O)NCN   369.9
methoxy          COC(N)C(=O)NCN        COC([NH-])C(=O)NCN        370.1
ethynyl          C#CC(N)C(=O)NCN       C#CC([NH-])C(=O)NCN       370.6
aminomethyl      NCNC(=O)C(N)CN        [NH-]C(CN)C(=O)NCN        371.0
isopropyl        CC(C)C(N)C(=O)NCN     CC(C)C([NH-])C(=O)NCN     374.2
amino            NCNC(=O)C(N)N         [NH-]C(N)C(=O)NCN         377.4